Bonds broken and formed, computed (gas phase, 298.15 K, bond dissociation enthalpies in kcal/mol, machine-learned potential, ±0.5 kcal/mol)

CC(Cl)[N+](=O)[O-] + Cl -> O=[N+]([O-])C(Cl)Cl + C: ΔH 14.6 kcal/mol
  broken: C-C in CC(Cl)[N+](=O)[O-] 87.5, Cl-H in Cl 103.0
  formed: C-Cl in O=[N+]([O-])C(Cl)Cl 71.2, C-H in C 104.7

CC(Cl)c1ccco1 + CCl -> CCC(Cl)c1ccco1 + Cl: ΔH -7.9 kcal/mol
  broken: C-H in CC(Cl)c1ccco1 101.8, C-Cl in CCl 83.6
  formed: C-C in CCC(Cl)c1ccco1 90.3, H-Cl in Cl 103.0